One bond to hydrogen stretched or pressed, computed positions (Å) and forces (kcal/mol/Å, ±0.2). Atoms in the order of the SMILES, hydrogens last

| molecule | bond | relaxed length (Å) | length (Å) | force on H, away from its neighbour (kcal/mol/Å) | energy above the relaxed shape (kcal/mol) |
| --- | --- | --- | --- | --- | --- |
| CP(C)C=C=CCF | C1–H11 | 1.090 | 1.307 | -89.7 | 12.0 |
| Cc1ccc(CSSCc2cccs2)cc1 | C6–H22 | 1.088 | 1.306 | -90.5 | 12.2 |
| C#CC/C=C\[C@@H](O)C=C | C9–H18 | 1.079 | 1.402 | -110.5 | 24.1 |
| Cc1ccc(C(CN)CN)cc1 | N8–H21 | 1.011 | 0.931 | 105.9 | 3.9 |
| N[C@@H]1C[C@@H]1c1ccco1 | N1–H11 | 1.011 | 1.215 | -108.0 | 13.6 |
| N#CC[C@@H]1CCC=C[C@@H]1O | C7–H18 | 1.083 | 0.953 | 152.6 | 8.7 |

# CP(C)C=C=CCF

| atom | x (Å) | y (Å) | z (Å) | Fx (kcal/mol/Å) | Fy (kcal/mol/Å) | Fz (kcal/mol/Å) |
| --- | --- | --- | --- | --- | --- | --- |
| C1 | 0.466 | 1.466 | 1.091 | -71.6 | -23.5 | -18.3 |
| P2 | 1.582 | 1.237 | -0.341 | -5.8 | -0.7 | 1.2 |
| C3 | 0.593 | 2.081 | -1.642 | 0.8 | 0.3 | -0.2 |
| C4 | 1.201 | -0.491 | -0.783 | 0.9 | -0.4 | -0.6 |
| C5 | 0.505 | -1.298 | -0.028 | -0.5 | -0.5 | 0.7 |
| C6 | -0.204 | -2.067 | 0.763 | 0.5 | 0.7 | -1.2 |
| C7 | -1.683 | -2.207 | 0.615 | -0.1 | 0.0 | 0.3 |
| F8 | -2.323 | -1.657 | 1.724 | -0.2 | 0.0 | 0.1 |
| H9 | 0.842 | 0.908 | 1.948 | -4.1 | -1.9 | -0.4 |
| H10 | 0.461 | 2.524 | 1.352 | -4.1 | -0.7 | -0.8 |
| H11 | -0.755 | 1.075 | 0.836 | 83.4 | 27.1 | 18.9 |
| H12 | -0.449 | 1.762 | -1.626 | 0.1 | -0.4 | 0.5 |
| H13 | 0.644 | 3.157 | -1.481 | 0.0 | 0.0 | -0.1 |
| H14 | 1.018 | 1.866 | -2.621 | 0.3 | 0.2 | -0.4 |
| H15 | 1.641 | -0.867 | -1.701 | 0.0 | 0.1 | 0.1 |
| H16 | 0.279 | -2.624 | 1.556 | 0.2 | -0.3 | 0.3 |
| H17 | -2.037 | -1.680 | -0.269 | 0.0 | 0.0 | -0.2 |
| H18 | -1.984 | -3.253 | 0.566 | 0.1 | 0.1 | 0.0 |

# Cc1ccc(CSSCc2cccs2)cc1

| atom | x (Å) | y (Å) | z (Å) | Fx (kcal/mol/Å) | Fy (kcal/mol/Å) | Fz (kcal/mol/Å) |
| --- | --- | --- | --- | --- | --- | --- |
| C1 | 1.720 | 1.628 | 2.599 | -0.3 | 0.4 | 0.3 |
| C2 | 1.315 | 0.294 | 2.042 | 0.1 | -0.4 | 0.0 |
| C3 | 0.350 | -0.490 | 2.678 | -0.3 | 0.4 | 0.2 |
| C4 | -0.063 | -1.698 | 2.135 | -0.3 | -1.1 | -0.4 |
| C5 | 0.483 | -2.163 | 0.937 | 3.8 | -1.0 | -4.0 |
| C6 | -0.036 | -3.405 | 0.290 | 48.9 | -28.6 | -56.0 |
| S7 | -1.637 | -3.140 | -0.565 | 3.5 | -0.5 | 0.2 |
| S8 | -1.217 | -1.650 | -1.875 | -0.2 | -0.1 | 0.0 |
| C9 | -1.577 | -0.131 | -0.908 | -0.4 | 0.5 | -0.4 |
| C10 | -1.237 | 1.047 | -1.753 | 0.2 | -0.1 | 0.2 |
| C11 | -2.007 | 1.645 | -2.714 | -0.2 | -0.2 | 0.2 |
| C12 | -1.348 | 2.724 | -3.361 | -0.3 | 0.0 | -0.1 |
| C13 | -0.084 | 2.921 | -2.883 | 0.1 | 0.2 | -0.2 |
| S14 | 0.307 | 1.800 | -1.653 | 0.2 | 0.0 | 0.0 |
| C15 | 1.464 | -1.398 | 0.311 | 0.0 | 1.1 | 0.5 |
| C16 | 1.873 | -0.186 | 0.859 | 0.0 | 0.0 | -0.2 |
| H17 | 1.582 | 1.662 | 3.678 | 0.0 | 0.0 | -0.1 |
| H18 | 2.764 | 1.845 | 2.379 | 0.3 | -0.1 | 0.0 |
| H19 | 1.119 | 2.426 | 2.161 | 0.0 | -0.1 | 0.0 |
| H20 | -0.086 | -0.145 | 3.607 | 0.1 | -0.2 | -0.3 |
| H21 | -0.828 | -2.280 | 2.633 | -0.3 | -0.1 | 0.2 |
| H22 | 0.814 | -3.883 | -0.578 | -57.6 | 32.8 | 61.6 |
| H23 | -0.264 | -4.180 | 1.023 | 2.5 | -2.2 | -2.4 |
| H24 | -0.991 | -0.156 | 0.006 | 0.1 | 0.0 | 0.4 |
| H25 | -2.637 | -0.134 | -0.661 | 0.2 | -0.1 | -0.1 |
| H26 | -3.011 | 1.318 | -2.943 | 0.1 | 0.0 | 0.0 |
| H27 | -1.791 | 3.325 | -4.140 | 0.0 | 0.0 | 0.0 |
| H28 | 0.631 | 3.668 | -3.185 | 0.0 | -0.1 | 0.0 |
| H29 | 1.897 | -1.743 | -0.618 | 0.0 | -0.5 | 0.1 |
| H30 | 2.631 | 0.399 | 0.353 | -0.1 | -0.1 | 0.1 |

# C#CC/C=C\[C@@H](O)C=C

| atom | x (Å) | y (Å) | z (Å) | Fx (kcal/mol/Å) | Fy (kcal/mol/Å) | Fz (kcal/mol/Å) |
| --- | --- | --- | --- | --- | --- | --- |
| C1 | 0.022 | -2.953 | 3.017 | 0.1 | -0.1 | 0.5 |
| C2 | 0.043 | -2.538 | 1.887 | 0.1 | 0.5 | -0.7 |
| C3 | 0.091 | -2.006 | 0.523 | 0.3 | -0.8 | -0.3 |
| C4 | 1.103 | -0.898 | 0.401 | -0.5 | 0.0 | 0.1 |
| C5 | 0.875 | 0.352 | -0.007 | 1.0 | 0.5 | -0.3 |
| C6 | -0.440 | 0.957 | -0.405 | -0.6 | 1.1 | 1.6 |
| O7 | -0.712 | 2.100 | 0.396 | -0.1 | 0.1 | -0.6 |
| C8 | -0.409 | 1.375 | -1.845 | 0.8 | 0.4 | -9.8 |
| C9 | -0.537 | 2.629 | -2.270 | 3.8 | 18.2 | -93.6 |
| H10 | -0.001 | -3.321 | 4.012 | 0.0 | -0.2 | 0.1 |
| H11 | -0.903 | -1.675 | 0.232 | -0.2 | 0.1 | -0.1 |
| H12 | 0.362 | -2.818 | -0.157 | -0.1 | 0.5 | 0.3 |
| H13 | 2.113 | -1.171 | 0.681 | 0.0 | 0.1 | 0.0 |
| H14 | 1.708 | 1.046 | -0.052 | -0.3 | -0.3 | -0.1 |
| H15 | -1.245 | 0.226 | -0.284 | -0.1 | 0.0 | -0.4 |
| H16 | -0.629 | 1.833 | 1.313 | 0.1 | 0.0 | 0.4 |
| H17 | -0.259 | 0.566 | -2.550 | 0.0 | -0.3 | 0.4 |
| H18 | -0.485 | 2.929 | -3.639 | -4.1 | -23.5 | 107.9 |
| H19 | -0.688 | 3.439 | -1.572 | -0.1 | 3.7 | -5.7 |

# Cc1ccc(C(CN)CN)cc1

| atom | x (Å) | y (Å) | z (Å) | Fx (kcal/mol/Å) | Fy (kcal/mol/Å) | Fz (kcal/mol/Å) |
| --- | --- | --- | --- | --- | --- | --- |
| C1 | -1.704 | -1.375 | -3.459 | 0.0 | 0.2 | -0.4 |
| C2 | -1.075 | -0.936 | -2.167 | -0.4 | -0.2 | -0.1 |
| C3 | -0.268 | 0.200 | -2.110 | 0.0 | -0.1 | 0.1 |
| C4 | 0.289 | 0.624 | -0.910 | 0.2 | 0.3 | 0.3 |
| C5 | 0.062 | -0.076 | 0.278 | -0.2 | -0.1 | -0.4 |
| C6 | 0.662 | 0.385 | 1.584 | 0.1 | -0.2 | -0.2 |
| C7 | 0.068 | 1.721 | 2.020 | 0.4 | -0.1 | 2.8 |
| N8 | -1.367 | 1.586 | 2.257 | 47.6 | 29.9 | 85.4 |
| C9 | 2.190 | 0.480 | 1.507 | 0.2 | 0.6 | 0.1 |
| N10 | 2.887 | -0.740 | 1.128 | -0.1 | -0.6 | -0.2 |
| C11 | -0.743 | -1.212 | 0.218 | -0.1 | 0.0 | 0.2 |
| C12 | -1.303 | -1.636 | -0.984 | 0.2 | -0.1 | 0.2 |
| H13 | -2.682 | -0.911 | -3.592 | 0.2 | 0.0 | 0.0 |
| H14 | -1.845 | -2.454 | -3.481 | 0.0 | -0.1 | 0.1 |
| H15 | -1.087 | -1.095 | -4.311 | 0.0 | 0.1 | 0.1 |
| H16 | -0.070 | 0.757 | -3.016 | 0.0 | 0.1 | -0.1 |
| H17 | 0.912 | 1.510 | -0.902 | 0.0 | -0.1 | 0.0 |
| H18 | 0.401 | -0.352 | 2.349 | 0.1 | 0.2 | 0.0 |
| H19 | 0.538 | 2.027 | 2.956 | 0.3 | 0.1 | -0.4 |
| H20 | 0.318 | 2.480 | 1.267 | -0.2 | 0.1 | -0.1 |
| H21 | -1.796 | 1.349 | 1.465 | -49.3 | -29.0 | -89.1 |
| H22 | -1.760 | 2.470 | 2.551 | 1.1 | -0.8 | 1.8 |
| H23 | 2.471 | 1.261 | 0.796 | 0.0 | -0.2 | 0.1 |
| H24 | 2.570 | 0.798 | 2.480 | -0.1 | 0.0 | -0.2 |
| H25 | 2.682 | -1.477 | 1.791 | 0.0 | 0.2 | -0.1 |
| H26 | 2.546 | -1.064 | 0.230 | 0.1 | 0.0 | 0.2 |
| H27 | -0.936 | -1.770 | 1.125 | 0.0 | 0.0 | 0.0 |
| H28 | -1.921 | -2.524 | -1.001 | 0.1 | 0.2 | -0.1 |

# N[C@@H]1C[C@@H]1c1ccco1

| atom | x (Å) | y (Å) | z (Å) | Fx (kcal/mol/Å) | Fy (kcal/mol/Å) | Fz (kcal/mol/Å) |
| --- | --- | --- | --- | --- | --- | --- |
| N1 | 1.645 | -1.474 | 0.545 | -22.5 | -14.8 | 94.0 |
| C2 | 0.546 | -1.859 | -0.294 | -2.2 | -0.4 | 5.6 |
| C3 | 0.410 | -1.243 | -1.642 | 0.6 | 1.6 | 0.1 |
| C4 | -0.632 | -0.937 | -0.592 | -0.1 | -0.7 | -1.1 |
| C5 | -0.656 | 0.395 | 0.012 | 0.5 | 0.6 | 0.3 |
| C6 | -0.146 | 1.605 | -0.341 | -0.6 | -0.9 | 0.6 |
| C7 | -0.472 | 2.511 | 0.721 | 0.2 | 0.7 | 0.0 |
| C8 | -1.155 | 1.783 | 1.635 | -0.1 | 0.4 | 0.2 |
| O9 | -1.273 | 0.490 | 1.228 | 0.0 | -0.1 | -0.3 |
| H10 | 1.894 | -0.508 | 0.374 | -2.4 | 2.8 | 5.4 |
| H11 | 1.320 | -1.546 | 1.714 | 26.0 | 11.0 | -104.4 |
| H12 | 0.300 | -2.908 | -0.211 | 0.1 | 0.4 | 0.1 |
| H13 | 0.122 | -1.862 | -2.477 | 0.4 | -0.2 | 0.2 |
| H14 | 1.108 | -0.453 | -1.884 | -0.2 | 0.3 | -0.2 |
| H15 | -1.596 | -1.414 | -0.704 | 0.1 | 0.1 | 0.1 |
| H16 | 0.379 | 1.827 | -1.252 | 0.2 | 0.1 | -0.4 |
| H17 | -0.237 | 3.558 | 0.787 | -0.1 | -0.5 | 0.0 |
| H18 | -1.609 | 2.023 | 2.578 | 0.1 | -0.2 | -0.1 |

# N#CC[C@@H]1CCC=C[C@@H]1O

| atom | x (Å) | y (Å) | z (Å) | Fx (kcal/mol/Å) | Fy (kcal/mol/Å) | Fz (kcal/mol/Å) |
| --- | --- | --- | --- | --- | --- | --- |
| N1 | 1.353 | -2.461 | 2.837 | 0.1 | -0.2 | 1.1 |
| C2 | 1.229 | -2.174 | 1.725 | -0.2 | 0.1 | -1.1 |
| C3 | 1.057 | -1.772 | 0.329 | 0.0 | 0.5 | 0.3 |
| C4 | 0.590 | -0.319 | 0.215 | 0.0 | -0.1 | 0.0 |
| C5 | -0.776 | -0.093 | 0.848 | -0.2 | 0.5 | 0.5 |
| C6 | -1.118 | 1.391 | 0.840 | 0.8 | -2.7 | -0.8 |
| C7 | -0.830 | 2.020 | -0.490 | 59.4 | -132.3 | 25.9 |
| C8 | -0.068 | 1.451 | -1.428 | 1.1 | -3.3 | 1.6 |
| C9 | 0.575 | 0.107 | -1.254 | -0.5 | 0.4 | -0.2 |
| O10 | -0.065 | -0.866 | -2.084 | 0.6 | -0.3 | -0.1 |
| H11 | 2.005 | -1.911 | -0.190 | 0.2 | 0.0 | -0.1 |
| H12 | 0.333 | -2.433 | -0.143 | -0.1 | -0.1 | -0.1 |
| H13 | 1.317 | 0.319 | 0.727 | 0.1 | 0.0 | 0.0 |
| H14 | -0.795 | -0.484 | 1.866 | 0.1 | -0.2 | 0.0 |
| H15 | -1.526 | -0.651 | 0.279 | -0.2 | 0.0 | 0.0 |
| H16 | -0.540 | 1.908 | 1.612 | 0.2 | 0.2 | 0.5 |
| H17 | -2.167 | 1.545 | 1.097 | -0.1 | 0.1 | 0.1 |
| H18 | -1.210 | 2.877 | -0.662 | -61.2 | 137.1 | -27.3 |
| H19 | 0.088 | 1.944 | -2.379 | -0.1 | 0.5 | -0.3 |
| H20 | 1.603 | 0.144 | -1.616 | 0.5 | -0.2 | -0.2 |
| H21 | -1.001 | -0.657 | -2.107 | -0.5 | 0.2 | 0.1 |